Deprotonation enthalpies (calculated, isolated molecules, 298.15 K, machine-learned potential, ±2 kJ/mol)

C=CCC1C=C1CC(=O)O

| ion formed | atom | deprotonation enthalpy (kJ/mol) |
| --- | --- | --- |
| C=CCC1C=C1CC(=O)[O-] | O | 1410.0 |
| C=CCC1C=C1[CH-]C(=O)O | C | 1447.3 |

CC#CC1C=C1C(N)=O

| ion formed | atom | deprotonation enthalpy (kJ/mol) |
| --- | --- | --- |
| CC#CC1C=C1C([NH-])=O | N | 1481.0 |